## Calculated proton affinities of CSCC(C)CO (isolated molecules, 298.15 K, ±0.4 kcal/mol)

ion formed,atom,proton affinity (kcal/mol)
C[SH+]CC(C)CO,S,209.1